# Enthalpies of homolysis, computed (gas phase, 298.15 K, from a machine-learned potential, ±2 kJ/mol)

## CC(=O)N1CCC(C(N)=O)CC1=O

{"bond": "C-C", "radicals_formed": "[CH3] + NC(=O)C1CCN([C]=O)C(=O)C1", "enthalpy_of_homolysis_kj_per_mol": 371}
{"bond": "C-N", "radicals_formed": "C[C]=O + NC(=O)C1CC[N]C(=O)C1", "enthalpy_of_homolysis_kj_per_mol": 397}
{"bond": "C-C", "radicals_formed": "CC(=O)N1CC[CH]CC1=O + N[C]=O", "enthalpy_of_homolysis_kj_per_mol": 352}
{"bond": "C-N", "radicals_formed": "CC(=O)N1CCC([C]=O)CC1=O + [NH2]", "enthalpy_of_homolysis_kj_per_mol": 417}
{"bond": "C-H", "radicals_formed": "[CH2]C(=O)N1CCC(C(N)=O)CC1=O + [H]", "enthalpy_of_homolysis_kj_per_mol": 412}
{"bond": "C-H", "radicals_formed": "CC(=O)N1[CH]CC(C(N)=O)CC1=O + [H]", "enthalpy_of_homolysis_kj_per_mol": 393}
{"bond": "C-H", "radicals_formed": "CC(=O)N1C[CH]C(C(N)=O)CC1=O + [H]", "enthalpy_of_homolysis_kj_per_mol": 414}
{"bond": "C-H", "radicals_formed": "CC(=O)N1CC[C](C(N)=O)CC1=O + [H]", "enthalpy_of_homolysis_kj_per_mol": 380}
{"bond": "N-H", "radicals_formed": "CC(=O)N1CCC(C([NH])=O)CC1=O + [H]", "enthalpy_of_homolysis_kj_per_mol": 471}
{"bond": "C-H", "radicals_formed": "CC(=O)N1CCC(C(N)=O)[CH]C1=O + [H]", "enthalpy_of_homolysis_kj_per_mol": 391}

## C=C(C)C1C=CC=CC1=O

{"bond": "C-C", "radicals_formed": "C=[C]C1C=CC=CC1=O + [CH3]", "enthalpy_of_homolysis_kj_per_mol": 422}
{"bond": "C-C", "radicals_formed": "C=[C]C + O=C1[CH]C=CC=C1", "enthalpy_of_homolysis_kj_per_mol": 276}
{"bond": "C-H", "radicals_formed": "[CH]=C(C)C1C=CC=CC1=O + [H]", "enthalpy_of_homolysis_kj_per_mol": 469}
{"bond": "C-H", "radicals_formed": "[CH2]C(=C)C1C=CC=CC1=O + [H]", "enthalpy_of_homolysis_kj_per_mol": 371}
{"bond": "C-H", "radicals_formed": "C=C(C)[C]1C=CC=CC1=O + [H]", "enthalpy_of_homolysis_kj_per_mol": 274}
{"bond": "C-H", "radicals_formed": "C=C(C)C1[C]=CC=CC1=O + [H]", "enthalpy_of_homolysis_kj_per_mol": 462}
{"bond": "C-H", "radicals_formed": "C=C(C)C1C=[C]C=CC1=O + [H]", "enthalpy_of_homolysis_kj_per_mol": 467}
{"bond": "C-H", "radicals_formed": "C=C(C)C1C=C[C]=CC1=O + [H]", "enthalpy_of_homolysis_kj_per_mol": 460}
{"bond": "C-H", "radicals_formed": "C=C(C)C1C=CC=[C]C1=O + [H]", "enthalpy_of_homolysis_kj_per_mol": 473}

## CN(C)c1cnn[nH]1

{"bond": "C-N", "radicals_formed": "[CH3] + C[N]c1cnn[nH]1", "enthalpy_of_homolysis_kj_per_mol": 280}
{"bond": "C-N", "radicals_formed": "C[N]C + [c]1cnn[nH]1", "enthalpy_of_homolysis_kj_per_mol": 429}
{"bond": "C-H", "radicals_formed": "[CH2]N(C)c1cnn[nH]1 + [H]", "enthalpy_of_homolysis_kj_per_mol": 390}
{"bond": "C-H", "radicals_formed": "CN(C)c1[c]nn[nH]1 + [H]", "enthalpy_of_homolysis_kj_per_mol": 500}
{"bond": "N-H", "radicals_formed": "CN(C)C1=CN=N[N]1 + [H]", "enthalpy_of_homolysis_kj_per_mol": 355}

## COP(=O)(OC)OC(C)CC#N

{"bond": "C-O", "radicals_formed": "[CH3] + COP([O])(=O)OC(C)CC#N", "enthalpy_of_homolysis_kj_per_mol": 387}
{"bond": "O-P", "radicals_formed": "C[O] + CO[P](=O)OC(C)CC#N", "enthalpy_of_homolysis_kj_per_mol": 476}
{"bond": "O-P", "radicals_formed": "CO[P](=O)OC + CC([O])CC#N", "enthalpy_of_homolysis_kj_per_mol": 484}
{"bond": "C-O", "radicals_formed": "COP([O])(=O)OC + C[CH]CC#N", "enthalpy_of_homolysis_kj_per_mol": 399}
{"bond": "C-C", "radicals_formed": "COP(=O)(OC)O[CH]CC#N + [CH3]", "enthalpy_of_homolysis_kj_per_mol": 388}
{"bond": "C-C", "radicals_formed": "C[CH]OP(=O)(OC)OC + [CH2]C#N", "enthalpy_of_homolysis_kj_per_mol": 353}
{"bond": "C-C", "radicals_formed": "[CH2]C(C)OP(=O)(OC)OC + [C]#N", "enthalpy_of_homolysis_kj_per_mol": 514}
{"bond": "C-H", "radicals_formed": "[CH2]OP(=O)(OC)OC(C)CC#N + [H]", "enthalpy_of_homolysis_kj_per_mol": 419}
{"bond": "C-H", "radicals_formed": "COP(=O)(OC)O[C](C)CC#N + [H]", "enthalpy_of_homolysis_kj_per_mol": 414}
{"bond": "C-H", "radicals_formed": "[CH2]C(CC#N)OP(=O)(OC)OC + [H]", "enthalpy_of_homolysis_kj_per_mol": 436}
{"bond": "C-H", "radicals_formed": "COP(=O)(OC)OC(C)[CH]C#N + [H]", "enthalpy_of_homolysis_kj_per_mol": 401}